# Computed bond dissociation enthalpy by substituent (isolated molecules, 298.15 K, machine-learned potential, ±2 kJ/mol)

substituent          molecule                  product                           bond dissociation enthalpy (kJ/mol)
bromo                CSc1ccc(Br)o1             CSc1[c]cc(Br)o1 + [H]             496
dimethylamino        CSc1ccc(N(C)C)o1          CSc1[c]cc(N(C)C)o1 + [H]          500
amino                CSc1ccc(N)o1              CSc1[c]cc(N)o1 + [H]              501
methoxy              COc1ccc(SC)o1             COc1c[c]c(SC)o1 + [H]             501
cyclopropyl          CSc1ccc(C2CC2)o1          CSc1[c]cc(C2CC2)o1 + [H]          502
tert-butyl           CSc1ccc(C(C)(C)C)o1       CSc1[c]cc(C(C)(C)C)o1 + [H]       502
isopropyl            CSc1ccc(C(C)C)o1          CSc1[c]cc(C(C)C)o1 + [H]          502
benzyl               CSc1ccc(Cc2ccccc2)o1      CSc1[c]cc(Cc2ccccc2)o1 + [H]      502
aminomethyl          CSc1ccc(CN)o1             CSc1[c]cc(CN)o1 + [H]             502
oxiranyl             CSc1ccc(C2CO2)o1          CSc1[c]cc(C2CO2)o1 + [H]          503
propargyl            C#CCc1ccc(SC)o1           C#CCc1c[c]c(SC)o1 + [H]           503
H                    CSc1ccco1                 CSc1[c]cco1 + [H]                 503
4-fluorophenyl       CSc1ccc(-c2ccc(F)cc2)o1   CSc1[c]cc(-c2ccc(F)cc2)o1 + [H]   503
phosphonooxy         CSc1ccc(OP(=O)(O)O)o1     CSc1[c]cc(OP(=O)(O)O)o1 + [H]     503
carbamoyl            CSc1ccc(C(N)=O)o1         CSc1[c]cc(C(N)=O)o1 + [H]         504
dimethoxyphosphoryl  COP(=O)(OC)c1ccc(SC)o1    COP(=O)(OC)c1c[c]c(SC)o1 + [H]    504
nitroamino           CSc1ccc(N[N+](=O)[O-])o1  CSc1[c]cc(N[N+](=O)[O-])o1 + [H]  505
carboxy              CSc1ccc(C(=O)O)o1         CSc1[c]cc(C(=O)O)o1 + [H]         505
nitro                CSc1ccc([N+](=O)[O-])o1   CSc1[c]cc([N+](=O)[O-])o1 + [H]   505
cyano                CSc1ccc(C#N)o1            CSc1[c]cc(C#N)o1 + [H]            506